Acidities, computed (gas phase, 298.15 K, ±0.5 kcal/mol)

CC(C)CCCCCCO:

| ion formed | atom | deprotonation enthalpy (kcal/mol) |
| --- | --- | --- |
| CC(C)CCCCCC[O-] | O | 374.0 |

C=CCC(=NO)C1CCC1:

| ion formed | atom | deprotonation enthalpy (kcal/mol) |
| --- | --- | --- |
| C=CCC(=N[O-])C1CCC1 | O | 361.1 |

CS(=O)(=O)c1cccc2ccc(C(=O)O)cc12:

| ion formed | atom | deprotonation enthalpy (kcal/mol) |
| --- | --- | --- |
| CS(=O)(=O)c1cccc2ccc(C(=O)[O-])cc12 | O | 332.8 |
| [CH2-]S(=O)(=O)c1cccc2ccc(C(=O)O)cc12 | C | 357.4 |

CCOC1(NC)CCNC1:

| ion formed | atom | deprotonation enthalpy (kcal/mol) |
| --- | --- | --- |
| CCOC1([N-]C)CCNC1 | N | 378.7 |
| CCOC1(NC)CC[N-]C1 | N | 386.0 |

SCC=Cc1ccco1:

| ion formed | atom | deprotonation enthalpy (kcal/mol) |
| --- | --- | --- |
| [S-]CC=Cc1ccco1 | S | 348.9 |